Geometry (calculated, gas phase, Å, at the energy minimum)

C[C@H]1CC[C@H](OC(F)(F)F)[C@H](Cl)[C@@H](C#CNC(=O)CB(O)O)S1, C12H16BClF3NO4S:

39
C12H16BClF3NO4S
N -3.2342 0.1094 -2.4347
H -0.6735 -2.2419 4.5338
C 1.7865 0.3733 2.3418
C -1.7023 0.0848 -0.3958
H 1.4599 -1.3480 3.5834
C -1.0288 -1.2113 4.5584
O -1.7618 2.5851 -5.3234
C 3.6318 -1.4324 0.0215
C 0.6922 -0.0289 0.0431
H 1.6141 -1.4776 1.2745
C -2.7761 0.3473 -3.7212
C 1.7736 -0.4246 1.0434
O 0.1804 2.6068 -4.0582
H 2.8303 0.4954 2.6262
C -1.3026 0.4908 -3.9146
O 3.0569 -0.2859 0.3976
H 0.6777 -0.7523 -0.7687
H 0.6706 2.1352 -3.3836
H -0.8856 0.5838 3.3860
H -2.1163 -1.2220 4.5361
C 1.0581 -0.3356 3.4828
C -2.4536 0.0787 -1.3373
F 4.7644 -1.1521 -0.5909
F 2.8617 -2.1446 -0.8150
C -0.4600 -0.4233 3.3864
H -0.7026 -0.7652 5.4975
H -0.7568 1.0313 1.2187
F 3.9009 -2.2369 1.0588
H -2.5459 2.0545 -5.5091
H 1.3902 1.3779 2.1788
O -3.5806 0.4673 -4.6264
C -0.7059 0.0913 0.6657
H -0.7383 0.2188 -3.0269
B -0.9495 1.9606 -4.4437
H -1.0314 -0.1934 -4.7223
Cl 1.0836 1.5515 -0.7124
H -4.2366 0.0718 -2.3362
S -1.0799 -1.2266 1.8712
H 1.2895 0.1867 4.4148

Rotational constants (GHz): 0.277, 0.130, 0.101

CC(=O)[C@H]1CCC[C@H](F)N1, C7H12FNO:

22
C7H12FNO
H -2.0828 -0.8548 0.4227
H 2.0614 -2.3712 0.2482
C 1.3707 -2.6255 -0.5550
H 1.2899 2.4703 -0.4851
H 0.2948 -0.6760 1.2558
F -1.3836 1.1382 2.0893
C 0.6866 1.7494 0.0662
H -1.1204 2.3128 -0.9716
C 0.8507 0.3538 -0.5299
C -1.6573 1.1240 0.6933
N -1.4251 -0.1464 0.1324
C -0.7766 2.1772 0.0549
H 1.2919 -3.7029 -0.6581
H 1.8898 0.0336 -0.4559
H -2.7143 1.3663 0.6091
H 1.0511 1.7426 1.0951
O -1.0046 -2.6989 -0.4484
H -0.9115 3.1190 0.5840
H 0.5703 0.3601 -1.5861
C -0.0590 -0.6194 0.2123
C 0.0049 -2.0475 -0.2964
H 1.7731 -2.2044 -1.4769

Rotational constants (GHz): 2.339, 0.927, 0.763

CC(C)c1cc(CO)[nH]n1, C7H12N2O:

22
C7H12N2O
O -0.0384 -0.5824 -4.0689
C -0.2223 -0.4164 0.4391
C 0.0773 -0.3091 1.9014
C 0.0256 0.5358 -0.5794
H 0.8698 -0.8064 -3.8540
H -0.4572 0.9293 3.5961
H 0.4630 1.5143 -0.4834
N -0.7731 -1.5170 -0.0629
H -0.2808 -1.2340 2.3564
H -1.4880 0.6534 -3.4472
H -1.7387 0.7771 2.3871
C 1.5816 -0.1916 2.1382
C -0.4205 -0.0550 -1.7402
C -0.4665 0.4171 -3.1536
H 2.1111 -1.0478 1.7229
H -0.3435 1.8091 2.0724
H -1.2439 -1.9833 -1.9934
C -0.6629 0.8703 2.5274
N -0.8922 -1.2697 -1.3822
H 1.8004 -0.1330 3.2043
H 1.9734 0.7097 1.6642
H 0.1257 1.3294 -3.2440

Rotational constants (GHz): 3.324, 0.663, 0.644

CS[C@H]1C[C@H]1B(O)O, C4H9BO2S:

17
C4H9BO2S
C 1.1109 2.1616 -0.0889
H 0.1422 -1.7732 1.5469
H 0.1273 2.1108 -0.5508
H -3.3901 -0.2177 -0.7538
S 1.3178 0.8261 1.1034
H 2.0115 -0.6887 -0.6538
H -0.9677 0.6226 1.3609
H 1.8843 2.1074 -0.8512
B -1.5474 -0.3759 -0.1986
H 1.2088 3.0990 0.4531
C 0.5579 -1.8144 0.5501
C -0.1716 -1.0328 -0.5322
O -2.5821 -0.6450 -1.0458
C 1.1684 -0.5666 0.0125
H 1.0130 -2.7551 0.2814
O -1.7841 0.4146 0.8852
H -0.0990 -1.4726 -1.5184

Rotational constants (GHz): 2.542, 1.236, 1.014

CC(C)(C)c1c(Cl)cccc1NC(=O)[C@H]1Cc2ncsc2C1, C17H19ClN2OS:

41
C17H19ClN2OS
C 1.1578 1.8635 -2.4038
C -1.0480 2.4146 -1.7444
N 2.5297 2.7766 -0.7612
O -2.8702 1.5163 -0.4879
C 1.2763 2.6356 -1.2898
C -0.6375 -1.6340 0.9683
Cl -0.4546 -3.9422 2.5391
H -1.8546 3.0535 -2.0914
H -3.2841 -0.7448 -1.0135
H 1.8717 -2.3147 -0.0093
C 1.8222 -2.2368 1.0780
C -1.4402 -0.9225 0.0412
C -1.2415 -2.8210 1.4503
C -3.2790 -2.4797 0.2344
C 0.7587 -1.2009 1.4788
S 2.6917 1.2528 -2.8444
H 4.4257 2.0236 -1.2773
H 0.3342 -1.8723 3.5420
H -0.0823 4.2825 -1.0947
H -0.0295 0.2615 -0.9446
C 0.6942 -1.0038 3.0047
C -0.2394 1.8258 -2.9399
C -0.0368 3.2163 -0.8692
H -0.2358 3.1005 0.1962
H 0.6156 0.9658 1.1144
C 1.2975 0.1355 0.9517
H -0.5868 0.8297 -3.2126
C -1.7391 1.3488 -0.9019
N -0.9855 0.2353 -0.6427
H 1.6394 -3.2251 1.4817
C -2.5225 -3.2336 1.1128
H 1.5855 0.0936 -0.1003
H 0.0406 -0.1621 3.2366
H 2.2137 0.3531 1.5008
H -0.3378 2.4611 -3.8214
H -4.2766 -2.7910 -0.0379
H 1.6926 -0.7673 3.3749
C 3.3693 2.0923 -1.4851
H 2.7971 -1.8998 1.4337
H -2.9046 -4.1468 1.5424
C -2.7269 -1.3398 -0.3088

Rotational constants (GHz): 0.409, 0.168, 0.137

CC(C)c1coc(Oc2ccccc2)n1, C12H13NO2:

28
C12H13NO2
H -1.2846 -2.2353 0.6799
H 5.4856 -0.9451 -0.8953
N -0.4089 0.2784 0.2175
C -1.7820 0.4035 0.4823
H -3.2132 1.9440 -0.2929
C -2.4803 -0.5667 1.3745
H -4.0558 0.8003 1.9865
C 2.1206 0.9101 -1.0129
H 3.2420 2.7177 -0.8611
C 3.3522 -1.1334 -1.0392
C 4.5414 -0.4217 -0.9287
H -2.7638 -2.7060 1.5285
C -2.3330 -1.9870 0.8324
O -1.2101 2.0408 -0.8926
C 3.2944 1.6397 -0.9047
C -3.9451 -0.1961 1.5596
H -1.9797 -0.5237 2.3462
H -2.8513 -2.0819 -0.1229
C -0.1690 1.2619 -0.5769
H 1.2034 -1.0236 -1.1593
C 2.1278 -0.4750 -1.0851
H 5.4271 1.5299 -0.7793
C -2.2571 1.4699 -0.1916
C 4.5089 0.9667 -0.8626
H -4.4330 -0.9063 2.2253
O 0.9634 1.6724 -1.1374
H 3.3708 -2.2125 -1.0936
H -4.4704 -0.2209 0.6035

Rotational constants (GHz): 1.438, 0.308, 0.264